## Calculated effects of one substituent (isolated molecules, 298.15 K, ±2 kJ/mol)

### Bond dissociation enthalpy

substituent: molecule; product; bond dissociation enthalpy (kJ/mol)
- carbamoyl: NC(=O)c1c[nH]c2cc(C3CC3)ccc12; NC(=O)c1c[nH]c2cc(C3CC3)[c]cc12 + [H]; 469
- vinyl: C=Cc1c[nH]c2cc(C3CC3)ccc12; C=Cc1c[nH]c2cc(C3CC3)[c]cc12 + [H]; 469
- mercapto: Sc1c[nH]c2cc(C3CC3)ccc12; Sc1c[nH]c2cc(C3CC3)[c]cc12 + [H]; 469
- ethynyl: C#Cc1c[nH]c2cc(C3CC3)ccc12; C#Cc1c[nH]c2cc(C3CC3)[c]cc12 + [H]; 470
- acetyl: CC(=O)c1c[nH]c2cc(C3CC3)ccc12; CC(=O)c1c[nH]c2cc(C3CC3)[c]cc12 + [H]; 470
- methoxycarbonyl: COC(=O)c1c[nH]c2cc(C3CC3)ccc12; COC(=O)c1c[nH]c2cc(C3CC3)[c]cc12 + [H]; 470
- isopropyl: CC(C)c1c[nH]c2cc(C3CC3)ccc12; CC(C)c1c[nH]c2cc(C3CC3)[c]cc12 + [H]; 470
- tert-butyl: CC(C)(C)c1c[nH]c2cc(C3CC3)ccc12; CC(C)(C)c1c[nH]c2cc(C3CC3)[c]cc12 + [H]; 470
- phenyl: c1ccc(-c2c[nH]c3cc(C4CC4)ccc23)cc1; [c]1cc2c(-c3ccccc3)c[nH]c2cc1C1CC1 + [H]; 470
- ethyl: CCc1c[nH]c2cc(C3CC3)ccc12; CCc1c[nH]c2cc(C3CC3)[c]cc12 + [H]; 470
- formyl: O=Cc1c[nH]c2cc(C3CC3)ccc12; O=Cc1c[nH]c2cc(C3CC3)[c]cc12 + [H]; 470
- carboxy: O=C(O)c1c[nH]c2cc(C3CC3)ccc12; O=C(O)c1c[nH]c2cc(C3CC3)[c]cc12 + [H]; 470
- hydroxymethyl: OCc1c[nH]c2cc(C3CC3)ccc12; OCc1c[nH]c2cc(C3CC3)[c]cc12 + [H]; 470
- H: c1cc2ccc(C3CC3)cc2[nH]1; [c]1cc2cc[nH]c2cc1C1CC1 + [H]; 470
- methyl: Cc1c[nH]c2cc(C3CC3)ccc12; Cc1c[nH]c2cc(C3CC3)[c]cc12 + [H]; 470
- methylthio: CSc1c[nH]c2cc(C3CC3)ccc12; CSc1c[nH]c2cc(C3CC3)[c]cc12 + [H]; 470
- aminomethyl: NCc1c[nH]c2cc(C3CC3)ccc12; NCc1c[nH]c2cc(C3CC3)[c]cc12 + [H]; 470
- amino: Nc1c[nH]c2cc(C3CC3)ccc12; Nc1c[nH]c2cc(C3CC3)[c]cc12 + [H]; 471
- acetoxy: CC(=O)Oc1c[nH]c2cc(C3CC3)ccc12; CC(=O)Oc1c[nH]c2cc(C3CC3)[c]cc12 + [H]; 471
- methoxy: COc1c[nH]c2cc(C3CC3)ccc12; COc1c[nH]c2cc(C3CC3)[c]cc12 + [H]; 471
- chloro: Clc1c[nH]c2cc(C3CC3)ccc12; Clc1c[nH]c2cc(C3CC3)[c]cc12 + [H]; 471
- nitro: O=[N+]([O-])c1c[nH]c2cc(C3CC3)ccc12; O=[N+]([O-])c1c[nH]c2cc(C3CC3)[c]cc12 + [H]; 471
- methylsulfonyl: CS(=O)(=O)c1c[nH]c2cc(C3CC3)ccc12; CS(=O)(=O)c1c[nH]c2cc(C3CC3)[c]cc12 + [H]; 471
- bromo: Brc1c[nH]c2cc(C3CC3)ccc12; Brc1c[nH]c2cc(C3CC3)[c]cc12 + [H]; 471
- trifluoromethyl: FC(F)(F)c1c[nH]c2cc(C3CC3)ccc12; FC(F)(F)c1c[nH]c2cc(C3CC3)[c]cc12 + [H]; 471
- fluoro: Fc1c[nH]c2cc(C3CC3)ccc12; Fc1c[nH]c2cc(C3CC3)[c]cc12 + [H]; 471
- acetamido: CC(=O)Nc1c[nH]c2cc(C3CC3)ccc12; CC(=O)Nc1c[nH]c2cc(C3CC3)[c]cc12 + [H]; 471
- cyano: N#Cc1c[nH]c2cc(C3CC3)ccc12; N#Cc1c[nH]c2cc(C3CC3)[c]cc12 + [H]; 471
- cyclopropyl: c1cc2c(C3CC3)c[nH]c2cc1C1CC1; [c]1cc2c(C3CC3)c[nH]c2cc1C1CC1 + [H]; 473
- dimethylamino: CN(C)c1c[nH]c2cc(C3CC3)ccc12; CN(C)c1c[nH]c2cc(C3CC3)[c]cc12 + [H]; 473

- vinyl: C=CCCCCC(C)C; C=C[CH]CCCC(C)C + [H]; 357
- phenyl: CC(C)CCCCc1ccccc1; CC(C)CCC[CH]c1ccccc1 + [H]; 368
- ethynyl: C#CCCCCC(C)C; C#C[CH]CCCC(C)C + [H]; 372
- formyl: CC(C)CCCCC=O; CC(C)CCC[CH]C=O + [H]; 378
- acetyl: CC(=O)CCCCC(C)C; CC(=O)[CH]CCCC(C)C + [H]; 384
- dimethylamino: CC(C)CCCCN(C)C; CC(C)CCC[CH]N(C)C + [H]; 384
- amino: CC(C)CCCCN; CC(C)CCC[CH]N + [H]; 385
- cyano: CC(C)CCCCC#N; CC(C)CCC[CH]C#N + [H]; 388
- methylthio: CSCCCCC(C)C; CS[CH]CCCC(C)C + [H]; 388
- acetamido: CC(=O)NCCCCC(C)C; CC(=O)N[CH]CCCC(C)C + [H]; 391
- mercapto: CC(C)CCCCS; CC(C)CCC[CH]S + [H]; 393
- carboxy: CC(C)CCCCC(=O)O; CC(C)CCC[CH]C(=O)O + [H]; 393
- methoxycarbonyl: COC(=O)CCCCC(C)C; COC(=O)[CH]CCCC(C)C + [H]; 393
- carbamoyl: CC(C)CCCCC(N)=O; CC(C)CCC[CH]C(N)=O + [H]; 394
- hydroxy: CC(C)CCCCO; CC(C)CCC[CH]O + [H]; 397
- methoxy: COCCCCC(C)C; CO[CH]CCCC(C)C + [H]; 398
- nitro: CC(C)CCCC[N+](=O)[O-]; CC(C)CCC[CH][N+](=O)[O-] + [H]; 406
- cyclopropyl: CC(C)CCCCC1CC1; CC(C)CCC[CH]C1CC1 + [H]; 406
- chloro: CC(C)CCCCCl; CC(C)CCC[CH]Cl + [H]; 408
- acetoxy: CC(=O)OCCCCC(C)C; CC(=O)O[CH]CCCC(C)C + [H]; 410
- bromo: CC(C)CCCCBr; CC(C)CCC[CH]Br + [H]; 413
- methyl: CCCCCC(C)C; C[CH]CCCC(C)C + [H]; 413
- ethyl: CCCCCCC(C)C; CC[CH]CCCC(C)C + [H]; 413
- benzyl: CC(C)CCCCCc1ccccc1; CC(C)CCC[CH]Cc1ccccc1 + [H]; 414
- hydroxymethyl: CC(C)CCCCCO; CC(C)CCC[CH]CO + [H]; 416
- aminomethyl: CC(C)CCCCCN; CC(C)CCC[CH]CN + [H]; 416
- tert-butyl: CC(C)CCCCC(C)(C)C; CC(C)CCC[CH]C(C)(C)C + [H]; 416
- methylsulfonyl: CC(C)CCCCS(C)(=O)=O; CC(C)CCC[CH]S(C)(=O)=O + [H]; 416
- isopropyl: CC(C)CCCCC(C)C; CC(C)[CH]CCCC(C)C + [H]; 416
- fluoro: CC(C)CCCCF; CC(C)CCC[CH]F + [H]; 417
- H: CCCCC(C)C; [CH2]CCCC(C)C + [H]; 424
- trifluoromethyl: CC(C)CCCCC(F)(F)F; CC(C)CCC[CH]C(F)(F)F + [H]; 427

### Proton affinity

substituent: molecule; product; proton affinity (kJ/mol)
- nitro: CSCNC(=O)C(N)[N+](=O)[O-]; CSCNC(=[OH+])C(N)[N+](=O)[O-]; 869
- cyano: CSCNC(=O)C(N)C#N; CSCNC(=[OH+])C(N)C#N; 871
- bromo: CSCNC(=O)C(N)Br; CSCNC(=[OH+])C(N)Br; 876
- chloro: CSCNC(=O)C(N)Cl; CSCNC(=[OH+])C(N)Cl; 880
- trifluoromethyl: CSCNC(=O)C(N)C(F)(F)F; CSCNC(=[OH+])C(N)C(F)(F)F; 886
- hydroxy: CSCNC(=O)C(N)O; CSCNC(=[OH+])C(N)O; 886
- fluoro: CSCNC(=O)C(N)F; CSCNC(=[OH+])C(N)F; 888
- formyl: CSCNC(=O)C(N)C=O; CSCNC(=[OH+])C(N)C=O; 889
- carboxy: CSCNC(=O)C(N)C(=O)O; CSCNC(=[OH+])C(N)C(=O)O; 893
- methylsulfonyl: CSCNC(=O)C(N)S(C)(=O)=O; CSCNC(=[OH+])C(N)S(C)(=O)=O; 895
- carbamoyl: CSCNC(=O)C(N)C(N)=O; CSCNC(=[OH+])C(N)C(N)=O; 902
- mercapto: CSCNC(=O)C(N)S; CSCNC(=[OH+])C(N)S; 904
- acetyl: CSCNC(=O)C(N)C(C)=O; CSCNC(=[OH+])C(N)C(C)=O; 905
- acetoxy: CSCNC(=O)C(N)OC(C)=O; CSCNC(=[OH+])C(N)OC(C)=O; 908
- fluoromethyl: CSCNC(=O)C(N)CF; CSCNC(=[OH+])C(N)CF; 912
- methoxy: COC(N)C(=O)NCSC; COC(N)C(=[OH+])NCSC; 912
- methylthio: CSCNC(=O)C(N)SC; CSCNC(=[OH+])C(N)SC; 913
- ethynyl: C#CC(N)C(=O)NCSC; C#CC(N)C(=[OH+])NCSC; 915
- H: CSCNC(=O)CN; CSCNC(=[OH+])CN; 915
- methyl: CSCNC(=O)C(C)N; CSCNC(=[OH+])C(C)N; 920
- amino: CSCNC(=O)C(N)N; CSCNC(=[OH+])C(N)N; 921
- methoxycarbonyl: COC(=O)C(N)C(=O)NCSC; COC(=O)C(N)C(=[OH+])NCSC; 922
- acetamido: CSCNC(=O)C(N)NC(C)=O; CSCNC(=[OH+])C(N)NC(C)=O; 922
- vinyl: C=CC(N)C(=O)NCSC; C=CC(N)C(=[OH+])NCSC; 923
- hydroxymethyl: CSCNC(=O)C(N)CO; CSCNC(=[OH+])C(N)CO; 923
- cyclopropyl: CSCNC(=O)C(N)C1CC1; CSCNC(=[OH+])C(N)C1CC1; 924
- ethyl: CCC(N)C(=O)NCSC; CCC(N)C(=[OH+])NCSC; 926
- isopropyl: CSCNC(=O)C(N)C(C)C; CSCNC(=[OH+])C(N)C(C)C; 929
- dimethylamino: CSCNC(=O)C(N)N(C)C; CSCNC(=[OH+])C(N)N(C)C; 932
- tert-butyl: CSCNC(=O)C(N)C(C)(C)C; CSCNC(=[OH+])C(N)C(C)(C)C; 933
- benzyl: CSCNC(=O)C(N)Cc1ccccc1; CSCNC(=[OH+])C(N)Cc1ccccc1; 933
- phenyl: CSCNC(=O)C(N)c1ccccc1; CSCNC(=[OH+])C(N)c1ccccc1; 936
- aminomethyl: CSCNC(=O)C(N)CN; CSCNC(=[OH+])C(N)CN; 952